Reaction thermochemistry, computed (isolated molecules, 298.15 K, ±0.8 kcal/mol)

reaction: type; ΔH (kcal/mol)
C=NC(C)=O + Cc1ccncc1 → C=NC(=O)Cc1ccncc1 + methane, C: reverse of the exchange of groups with methane; -1.3
C=NC(=O)C(Cl)c1ccncc1 + hydrogen chloride, Cl → C=NC(=O)Cc1ccncc1 + chlorine, ClCl: reverse of the chlorination of a saturated carbon; 25.1
C=NC(=O)Cc1ccncc1Cl + hydrogen chloride, Cl → C=NC(=O)Cc1ccncc1 + chlorine, ClCl: reverse of the chlorination of the aromatic ring; 29.3
C=NC(=O)Cc1ccnc([N+](=O)[O-])c1 + water, O → C=NC(=O)Cc1ccncc1 + nitric acid, O[N+](=O)[O-]: reverse of the nitration of the aromatic ring with nitric acid; 28.6
CNC(=O)Cc1ccncc1 → C=NC(=O)Cc1ccncc1 + hydrogen, [H][H]: reverse of the hydrogenation of the C=N bond; 37.6
C=NC(=O)Cc1ccnc(Cl)c1 + hydrogen chloride, Cl → C=NC(=O)Cc1ccncc1 + chlorine, ClCl: reverse of the chlorination of the aromatic ring; 30.2
C=NC=O + CCc1ccncc1 → C=NC(=O)Cc1ccncc1 + methane, C: reverse of the exchange of groups with methane; -10.9
C=NC(=O)Cc1ccncc1[N+](=O)[O-] + water, O → C=NC(=O)Cc1ccncc1 + nitric acid, O[N+](=O)[O-]: reverse of the nitration of the aromatic ring with nitric acid; 28.5
O=C(CCl)Oc1ccc2cc([N+](=O)[O-])oc2c1 + hydrogen chloride, Cl → CC(=O)Oc1ccc2cc([N+](=O)[O-])oc2c1 + chlorine, ClCl: reverse of the chlorination of a saturated carbon; 22.3
CC(=O)Oc1cc(Cl)c2cc([N+](=O)[O-])oc2c1 + hydrogen chloride, Cl → CC(=O)Oc1ccc2cc([N+](=O)[O-])oc2c1 + chlorine, ClCl: reverse of the chlorination of the aromatic ring; 28.1
CC(=O)Oc1ccc2cc(N)oc2c1 + 2 water, O → CC(=O)Oc1ccc2cc([N+](=O)[O-])oc2c1 + 3 hydrogen, [H][H]: reverse of the reduction of the nitro group with hydrogen; 117.2
CC(=O)Oc1ccc2c([N+](=O)[O-])c([N+](=O)[O-])oc2c1 + water, O → CC(=O)Oc1ccc2cc([N+](=O)[O-])oc2c1 + nitric acid, O[N+](=O)[O-]: reverse of the nitration of the aromatic ring with nitric acid; 16.6
ethane, CC + O=COc1ccc2cc([N+](=O)[O-])oc2c1 → CC(=O)Oc1ccc2cc([N+](=O)[O-])oc2c1 + methane, C: reverse of the exchange of groups with methane; -10.5
CC(=O)Oc1cc2oc([N+](=O)[O-])cc2cc1[N+](=O)[O-] + water, O → CC(=O)Oc1ccc2cc([N+](=O)[O-])oc2c1 + nitric acid, O[N+](=O)[O-]: reverse of the nitration of the aromatic ring with nitric acid; 24.9
CC(=O)Oc1cc2oc([N+](=O)[O-])cc2cc1Cl + hydrogen chloride, Cl → CC(=O)Oc1ccc2cc([N+](=O)[O-])oc2c1 + chlorine, ClCl: reverse of the chlorination of the aromatic ring; 27.2
acetic acid, CC(=O)O + O=[N+]([O-])c1cc2ccc(O)cc2o1 → CC(=O)Oc1ccc2cc([N+](=O)[O-])oc2c1 + water, O: reverse of the hydrolysis of the C(=O)-O bond; 2.6
CC(=NO)c1ccc2cccc(C(F)(F)F)c2c1 + water, O → CC(=O)c1ccc2cccc(C(F)(F)F)c2c1 + hydroxylamine, NO: reverse of the oxime formation; 10.5
CC(O)(O)c1ccc2cccc(C(F)(F)F)c2c1 → CC(=O)c1ccc2cccc(C(F)(F)F)c2c1 + water, O: reverse of the hydration of the carbonyl group; 2.8
CC(=O)c1cc([N+](=O)[O-])c2cccc(C(F)(F)F)c2c1 + water, O → CC(=O)c1ccc2cccc(C(F)(F)F)c2c1 + nitric acid, O[N+](=O)[O-]: reverse of the nitration of the aromatic ring with nitric acid; 24.8
CC(O)c1ccc2cccc(C(F)(F)F)c2c1 → CC(=O)c1ccc2cccc(C(F)(F)F)c2c1 + hydrogen, [H][H]: reverse of the hydrogenation of the C=O bond; 12.4
CC(O)(C#N)c1ccc2cccc(C(F)(F)F)c2c1 → CC(=O)c1ccc2cccc(C(F)(F)F)c2c1 + hydrogen cyanide, C#N: reverse of the addition of hydrogen cyanide to the carbonyl group; 7.4
COC(C)(O)c1ccc2cccc(C(F)(F)F)c2c1 → CC(=O)c1ccc2cccc(C(F)(F)F)c2c1 + methanol, CO: reverse of the addition of methanol to the carbonyl group; 7.2
CN=C(C)c1ccc2cccc(C(F)(F)F)c2c1 + water, O → CC(=O)c1ccc2cccc(C(F)(F)F)c2c1 + methylamine, CN: reverse of the imine formation with methylamine; 0.4
CC(=O)c1ccc2cccc(C)c2c1 + fluoroform, FC(F)F → CC(=O)c1ccc2cccc(C(F)(F)F)c2c1 + methane, C: reverse of the exchange of groups with methane; -3.9
hydrogen cyanide, C#N + CC1CCN(Br)C1 → N#CC1CCN(Br)C1 + methane, C: reverse of the exchange of groups with methane; -8.3
NC(=O)C1CCN(Br)C1 → N#CC1CCN(Br)C1 + water, O: reverse of the addition of water to the C≡N bond; 19.5
N#CC1CN(Br)CC1Cl + hydrogen chloride, Cl → N#CC1CCN(Br)C1 + chlorine, ClCl: reverse of the chlorination of a saturated carbon; 26.5
N#CC1CCN(Br)C1Cl + hydrogen chloride, Cl → N#CC1CCN(Br)C1 + chlorine, ClCl: reverse of the chlorination of a saturated carbon; 30.6
O=P(O)(O)C(Cl)c1cccs1 + hydrogen chloride, Cl → O=P(O)(O)Cc1cccs1 + chlorine, ClCl: reverse of the chlorination of a saturated carbon; 24.2
O=P(O)(O)Cc1ccc(Cl)s1 + hydrogen chloride, Cl → O=P(O)(O)Cc1cccs1 + chlorine, ClCl: reverse of the chlorination of the aromatic ring; 25.2
O=[N+]([O-])c1csc(CP(=O)(O)O)c1 + water, O → O=P(O)(O)Cc1cccs1 + nitric acid, O[N+](=O)[O-]: reverse of the nitration of the aromatic ring with nitric acid; 28.5
O=[N+]([O-])c1ccsc1CP(=O)(O)O + water, O → O=P(O)(O)Cc1cccs1 + nitric acid, O[N+](=O)[O-]: reverse of the nitration of the aromatic ring with nitric acid; 29.9
methylphosphonic acid, CP(=O)(O)O + 2-methylthiophene, Cc1cccs1 → O=P(O)(O)Cc1cccs1 + methane, C: reverse of the exchange of groups with methane; -0.6
O=P(O)(O)Cc1cc(Cl)cs1 + hydrogen chloride, Cl → O=P(O)(O)Cc1cccs1 + chlorine, ClCl: reverse of the chlorination of the aromatic ring; 27.5
COC(=O)OCN(C)C + water, O → CN(C)COC(=O)O + methanol, CO: reverse of the esterification with methanol; 4.5
CN(CCl)COC(=O)O + hydrogen chloride, Cl → CN(C)COC(=O)O + chlorine, ClCl: reverse of the chlorination of a saturated carbon; 31.0
CN(C)CO + O=C(O)O → CN(C)COC(=O)O + water, O: reverse of the hydrolysis of the C(=O)-O bond; -4.4
CN(C)C(Cl)OC(=O)O + hydrogen chloride, Cl → CN(C)COC(=O)O + chlorine, ClCl: reverse of the chlorination of a saturated carbon; 31.1
CNC(=O)OCN(C)C + water, O → CN(C)COC(=O)O + methylamine, CN: reverse of the condensation of the acid with methylamine; 8.9